Calculated isomers (gas phase, 298.15 K)

C12H17N5O3 (±0.013 eV):

isomer: relative enthalpy (eV)
- NC(=O)[C@H]1CN[C@@H](C(=O)c2cccnn2)N[C@@H]1CCO: 0.137
- NC(=O)[C@H]1CN[C@@H](C(=O)c2cccnn2)N[C@H]1CCO: 0.024
- NC(=O)[C@H]1CN[C@H](C(=O)c2cccnn2)N[C@H]1CCO: 0.023
- NC(=O)[C@H]1CN[C@H](C(=O)c2cccnn2)N[C@@H]1CCO: 0.000

C10H10FNO (±0.01 eV):

- O=C(/C=C\CF)Cc1ccncc1: 0.025
- O=C(/C=C/CF)Cc1ccncc1: 0.000

C16H27N4O2PS (±0.015 eV):

- CC(=O)Nc1cnc(SC[C@H](CCO)[P@](C)C2(C)CCCC2)nn1: 0.006
- CC(=O)Nc1cnc(SC[C@H](CCO)[P@@](C)C2(C)CCCC2)nn1: 0.000

C12H14O2 (±0.01 eV):

- O=C[C@H]1CCC[C@H](c2ccccc2)O1: 0.046
- O=C[C@H]1CCC[C@@H](c2ccccc2)O1: 0.000

C7H9NO4S (±0.02 eV):

- CS(=O)(=O)C[C@H](N=O)c1ccco1: 4.837
- C=C[C@H](OC(=O)CC#N)S(C)(=O)=O: 2.771
- C=C[C@H]1C(=O)NC(=O)[C@@H]1S(C)(=O)=O: 1.569
- CS[C@H]1C(=O)NC(=O)[C@@H]1CC(=O)O: 0.000

C12H17NO2 (±0.03 eV):

- CCc1cc(C(C)C)cc(C)c1[N+](=O)[O-]: 2.863
- COc1ccc([C@H](O)/C=C/N(C)C)cc1: 2.054
- CC(=O)c1cc(C(C)(C)C)ccc1NO: 1.730
- COCCOC(=N)Cc1ccc(C)cc1: 1.311
- COC(=O)[C@H]1CC[C@H](C2CC2)C[C@@H]1C#N: 1.117
- COCCC(=O)N(C)Cc1ccccc1: 0.961
- CCc1cc(C(=O)OC)cc(N(C)C)c1: 0.601
- Cc1ccc([C@H](O)CC(=O)CCN)cc1: 0.540
- COCNC(=O)c1cccc(C(C)C)c1: 0.427
- CN(CCc1ccccc1)C(=O)CCO: 0.348
- CC(=O)O[C@H](CC(C)C)c1ccncc1: 0.183
- CC(C)c1cccc(NC(=O)CCO)c1: 0.000

C5H8F3NO2 (±0.02 eV):

- CCC[C@H](N=O)OC(F)(F)F: 1.866
- NC[C@H](CC=O)OC(F)(F)F: 0.000

C12H3Cl2F2N3O5 (±0.015 eV):

- N#Cc1c(Cl)c(C#C[N+](=O)[O-])c(C(=O)O)c(Cl)c1/C(=N/O)C(F)F: 0.114
- N#Cc1c(Cl)c(C#C[N+](=O)[O-])c(C(=O)O)c(Cl)c1/C(=N\O)C(F)F: 0.000